Conformers (computed, gas phase, atoms numbered as in the SMILES, hydrogens last, from a machine-learned potential, ±0.4 kJ/mol)

**C=CC/C=C\N(C)C**

conformer	shape	relative energy (kJ/mol)
1	C1-C2-C3-C4 9°; C2-C3-C4-C5 -88°; C4-C5-N6-C7 -9°	0.00
2	C1-C2-C3-C4 131°; C2-C3-C4-C5 -93°; C4-C5-N6-C7 -7°	4.04
3	C1-C2-C3-C4 117°; C2-C3-C4-C5 98°; C4-C5-N6-C7 148°	4.39
4	C1-C2-C3-C4 8°; C2-C3-C4-C5 -107°; C4-C5-N6-C7 171°	6.33

**C=CC/C=C/N(C)CB(O)O**

conformer	shape	relative energy (kJ/mol)
1	C1-C2-C3-C4 -118°; C2-C3-C4-C5 -123°; C4-C5-N6-C7 -4°; C5-N6-C8-B9 69°; N6-C8-B9-O10 158°	0.00
2	C1-C2-C3-C4 -117°; C2-C3-C4-C5 -112°; C4-C5-N6-C7 4°; C5-N6-C8-B9 -68°; N6-C8-B9-O10 -159°	0.11
3	C1-C2-C3-C4 119°; C2-C3-C4-C5 -119°; C4-C5-N6-C7 -153°; C5-N6-C8-B9 -71°; N6-C8-B9-O10 -152°	2.41
4	C1-C2-C3-C4 118°; C2-C3-C4-C5 114°; C4-C5-N6-C7 -4°; C5-N6-C8-B9 69°; N6-C8-B9-O10 158°	11.01